Electron affinities of radicals (calculated, isolated molecules, 298.15 K, ±0.6 kcal/mol)

radical,anion,electron affinity (kcal/mol)
[CH2]C(=O)NC1CN(c2ccccc2)CCO1,[CH2-]C(=O)NC1CN(c2ccccc2)CCO1,41.7
CC(=O)[N]C1CN(c2ccccc2)CCO1,CC(=O)[N-]C1CN(c2ccccc2)CCO1,72.7